Conformers of CCc1ccc(C(=O)O)o1 (computed, isolated molecules, atoms numbered as in the SMILES, hydrogens last, ±0.4 kJ/mol):

conformer: shape | ΔE (kJ/mol)
1: C1-C2-C3-C4 117°; C5-C6-C7-O8 180°; C6-C7-O9-H18 180° | 0.0
2: C1-C2-C3-C4 117°; C5-C6-C7-O8 1°; C6-C7-O9-H18 -180° | 0.3
3: C1-C2-C3-C4 114°; C5-C6-C7-O8 -1°; C6-C7-O9-H18 0° | 8.2
4: C1-C2-C3-C4 117°; C5-C6-C7-O8 177°; C6-C7-O9-H18 -2° | 22.5